# Computed reaction thermochemistry (isolated molecules, 298.15 K, ±3 kJ/mol)

reaction	reaction enthalpy (kJ/mol)
CC(=O)Oc1ccc(Cl)cn1 + nitric acid, O[N+](=O)[O-] -> CC(=O)Oc1ccc(Cl)c([N+](=O)[O-])n1 + water, O	-94
CC(=O)Oc1ccc(Cl)cn1 + chlorine, ClCl -> CC(=O)Oc1cc(Cl)c(Cl)cn1 + hydrogen chloride, Cl	-113
CC(=O)Oc1ccc(Cl)cn1 + chlorine, ClCl -> O=C(CCl)Oc1ccc(Cl)cn1 + hydrogen chloride, Cl	-94
CC(=O)Oc1ccc(Cl)cn1 + water, O -> acetic acid, CC(=O)O + Oc1ccc(Cl)cn1	-30
CC(=O)Oc1ccc(Cl)nc1 + chlorine, ClCl -> CC(=O)Oc1cnc(Cl)cc1Cl + hydrogen chloride, Cl	-117
CC(=O)Oc1ccc(Cl)nc1 + nitric acid, O[N+](=O)[O-] -> CC(=O)Oc1cnc(Cl)cc1[N+](=O)[O-] + water, O	-97
CC(=O)Oc1ccc(Cl)nc1 + chlorine, ClCl -> CC(=O)Oc1ccc(Cl)nc1Cl + hydrogen chloride, Cl	-124
CC(=O)Oc1ccc(Cl)nc1 + chlorine, ClCl -> O=C(CCl)Oc1ccc(Cl)nc1 + hydrogen chloride, Cl	-92
CC(=O)Oc1ccc(F)nc1 + nitric acid, O[N+](=O)[O-] -> CC(=O)Oc1ccc(F)nc1[N+](=O)[O-] + water, O	-103
CC(=O)Oc1ccc(F)nc1 + chlorine, ClCl -> CC(=O)Oc1ccc(F)nc1Cl + hydrogen chloride, Cl	-123
CC(=O)Oc1ccc(F)nc1 + water, O -> acetic acid, CC(=O)O + Oc1ccc(F)nc1	-9
CC(=O)Oc1ccc(F)nc1 + chlorine, ClCl -> O=C(CCl)Oc1ccc(F)nc1 + hydrogen chloride, Cl	-92
CC(=O)Oc1ccc(O)cn1 + nitric acid, O[N+](=O)[O-] -> CC(=O)Oc1cc([N+](=O)[O-])c(O)cn1 + water, O	-125
CC(=O)Oc1ccc(O)cn1 + methane, C -> ethane, CC + O=COc1ccc(O)cn1	43
CC(=O)Oc1ccc(O)cn1 + chlorine, ClCl -> O=C(CCl)Oc1ccc(O)cn1 + hydrogen chloride, Cl	-95
CC(=O)Oc1ccc(O)cn1 + chlorine, ClCl -> CC(=O)Oc1ccc(O)c(Cl)n1 + hydrogen chloride, Cl	-135
CC(=O)Oc1ccc(O)nc1 + chlorine, ClCl -> O=C(CCl)Oc1ccc(O)nc1 + hydrogen chloride, Cl	-93
CC(=O)Oc1ccc(O)nc1 + methane, C -> ethane, CC + O=COc1ccc(O)nc1	45
CC(=O)Oc1ccc(O)nc1 + chlorine, ClCl -> CC(=O)Oc1cnc(O)c(Cl)c1 + hydrogen chloride, Cl	-109
CC(=O)Oc1ccc(O)nc1 + water, O -> acetic acid, CC(=O)O + Oc1ccc(O)nc1	-5
CC(=O)Oc1ccc(S(C)(=O)=O)cn1 + nitric acid, O[N+](=O)[O-] -> CC(=O)Oc1cc([N+](=O)[O-])c(S(C)(=O)=O)cn1 + water, O	-87
CC(=O)Oc1ccc(S(C)(=O)=O)cn1 + nitric acid, O[N+](=O)[O-] -> CC(=O)Oc1ncc(S(C)(=O)=O)cc1[N+](=O)[O-] + water, O	-97
CC(=O)Oc1ccc(S(C)(=O)=O)cn1 + chlorine, ClCl -> CS(=O)(=O)c1ccc(OC(=O)CCl)nc1 + hydrogen chloride, Cl	-93
CC(=O)Oc1ccc(S(C)(=O)=O)cn1 + chlorine, ClCl -> CC(=O)Oc1ccc(S(=O)(=O)CCl)cn1 + hydrogen chloride, Cl	-96
CC(=O)Oc1ccc(S)nc1 + chlorine, ClCl -> CC(=O)Oc1cnc(S)cc1Cl + hydrogen chloride, Cl	-117
CC(=O)Oc1ccc(S)nc1 + water, O -> acetic acid, CC(=O)O + Oc1ccc(S)nc1	-8
CC(=O)Oc1ccc(S)nc1 + chlorine, ClCl -> O=C(CCl)Oc1ccc(S)nc1 + hydrogen chloride, Cl	-92
CC(=O)Oc1ccc(S)nc1 + chlorine, ClCl -> CC(=O)Oc1ccc(S)nc1Cl + hydrogen chloride, Cl	-124
CC(=O)c1ccc(Br)cn1 + methylamine, CN -> CN=C(C)c1ccc(Br)cn1 + water, O	-6
CC(=O)c1ccc(Br)cn1 + chlorine, ClCl -> CC(=O)c1cc(Cl)c(Br)cn1 + hydrogen chloride, Cl	-113
CC(=O)c1ccc(Br)cn1 + methane, C -> ethane, CC + O=Cc1ccc(Br)cn1	42
CC(=O)c1ccc(Br)cn1 + hydrogen, [H][H] -> CC(O)c1ccc(Br)cn1	-59